## Reaction enthalpies from bond strengths, calculated (isolated molecules, 298.15 K, bond dissociation enthalpies in kcal/mol, from a machine-learned potential, ±0.5 kcal/mol)

C#Cc1cscc1OC + ammonia, N → CON + C#Cc1ccsc1: ΔH 38.7 kcal/mol
  broken: O-C in C#Cc1cscc1OC 103.4, N-H in ammonia, N 107.2
  formed: O-N in CON 55.3, C-H in C#Cc1ccsc1 116.6

C=Cc1cscc1Br + chlorine, ClCl → hydrogen chloride, Cl + C=Cc1c(Br)csc1Cl: ΔH -24.5 kcal/mol
  broken: H-C in C=Cc1cscc1Br 117.5, Cl-Cl in chlorine, ClCl 57.8
  formed: H-Cl in hydrogen chloride, Cl 103.0, C-Cl in C=Cc1c(Br)csc1Cl 96.8